## Isomers (calculated, isolated molecules, 298.15 K)

### C4H7NO4 (±1.7 kJ/mol)

| isomer | enthalpy above the lowest of these (kJ/mol) |
| --- | --- |
| COOC(=O)CC(N)=O | 270.9 |
| CCC(=O)OC[N+](=O)[O-] | 316.3 |
| NCC(=O)OCC(=O)O | 27.4 |
| CC(=O)OOCC(N)=O | 254.0 |
| CC(=O)OOC(=O)CN | 273.5 |
| COCC(=O)O/N=C\O | 279.5 |
| CC(=O)NCC(=O)OO | 251.9 |
| NC(=O)CC(=O)OCO | 0.0 |

### C9H9NO3 (±2 kJ/mol)

| isomer | enthalpy above the lowest of these (kJ/mol) |
| --- | --- |
| C[C@@H]1O[C@H]1c1ccc([N+](=O)[O-])cc1 | 403.3 |
| O=[N+]([O-])C/C(O)=C/c1ccccc1 | 345.6 |
| NCC(=O)c1cccc(C(=O)O)c1 | 0.0 |
| O=CN(CO)C(=O)c1ccccc1 | 25.4 |

### C11H19N5OS (±1.2 kJ/mol)

| isomer | enthalpy above the lowest of these (kJ/mol) |
| --- | --- |
| CS[C@@]1(C)C[C@]1(/N=C/c1ncn[nH]1)[C@@H](N)CCO | 0.0 |
| CS[C@@]1(C)C[C@@]1(/N=C/c1ncn[nH]1)[C@@H](N)CCO | 5.6 |
| CS[C@@]1(C)C[C@@]1(/N=C\c1ncn[nH]1)[C@H](N)CCO | 11.7 |
| CS[C@@]1(C)C[C@@]1(/N=C\c1ncn[nH]1)[C@@H](N)CCO | 10.2 |

### C7H12NOP (±0.8 kJ/mol)

| isomer | enthalpy above the lowest of these (kJ/mol) |
| --- | --- |
| C=C(/C=C\P(C)C)C(N)=O | 8.7 |
| C=C(/C=C/P(C)C)C(N)=O | 0.0 |

### C10H19NO (±0.9 kJ/mol)

| isomer | enthalpy above the lowest of these (kJ/mol) |
| --- | --- |
| CC(C)CC(=O)/C=C\CN(C)C | 6.5 |
| CC(C)CC(=O)/C=C/CN(C)C | 0.0 |

### C5H9FS (±0.7 kJ/mol)

| isomer | enthalpy above the lowest of these (kJ/mol) |
| --- | --- |
| CS[C@@H]1C[C@@H]1CF | 0.3 |
| CS[C@@H]1C[C@H]1CF | 0.0 |